**Computed isomers (isolated molecules, 298.15 K)**

C12H15NO4S (±1.2 kJ/mol):

isomer: ΔH relative to the lowest isomer listed (kJ/mol)
CS(=O)(=O)[C@H]1COC[C@@H]1CC(=O)c1ccccn1: 0
CS(=O)(=O)[C@H]1COC[C@H]1CC(=O)c1ccccn1: 10

C8H11NO (±0.8 kJ/mol):

C=CO[C@H](C)/C=C/CC#N: 0
C=CO[C@H](C)/C=C\CC#N: 10

C6H7N3O4 (±2 kJ/mol):

NC(=O)[C@H]1C(=O)NC(=O)[C@@H]1C(N)=O: 0
Cn1nc(C(=O)O)c(N)c1C(=O)O: 145
COC(=O)n1ccc(N)c1[N+](=O)[O-]: 501
COc1[nH]c(C(C)=O)nc1[N+](=O)[O-]: 542

C17H27N4OP (±1.4 kJ/mol):

C#CCC(C)(C)NNc1nc(/C=N\O)cc(C(C)C)c1P(C)C: 0
C#CCC(C)(C)NNc1nc(/C=N/O)cc(C(C)C)c1P(C)C: 1

C2H7BN2O2 (±0.7 kJ/mol):

NC/N=C/B(O)O: 0
NC/N=C\B(O)O: 13

C13H18N4O3 (±1.3 kJ/mol):

CCO[C@H](O)Cc1cnc([C@H](O)c2cn[nH]c2C)cn1: 0
CCO[C@H](O)Cc1cnc([C@@H](O)c2cn[nH]c2C)cn1: 4

C5H5FN4 (±1.9 kJ/mol):

C#Cc1nc(F)nn1CN: 0
C#C[C@H](C)n1nnnc1F: 135
C#Cn1nnc(F)c1NC: 168

C18H31NO3 (±1.3 kJ/mol):

CC(=O)[C@]1(OC[C@H]2CCCN[C@H]3CCC[C@H]3C2)CC[C@H](O)C1: 0
CC(=O)[C@]1(OC[C@@H]2CCCN[C@H]3CCC[C@@H]3C2)CC[C@H](O)C1: 3
CC(=O)[C@]1(OC[C@H]2CCCN[C@H]3CCC[C@H]3C2)CC[C@@H](O)C1: 14
CC(=O)[C@]1(OC[C@H]2CCCN[C@H]3CCC[C@@H]3C2)CC[C@@H](O)C1: 17